Electron affinities of radicals (calculated, gas phase, 298.15 K, ±2 kJ/mol)

{"radical": "COC(=O)[CH]OC(=O)C(O)CO", "anion": "COC(=O)[CH-]OC(=O)C(O)CO", "electron_affinity_kj_per_mol": 226.0}
{"radical": "COC(=O)COC(=O)[C](O)CO", "anion": "COC(=O)COC(=O)[C-](O)CO", "electron_affinity_kj_per_mol": 167.4}
{"radical": "COC(=O)COC(=O)C([O])CO", "anion": "COC(=O)COC(=O)C([O-])CO", "electron_affinity_kj_per_mol": 273.8}
{"radical": "COC(=O)COC(=O)C(O)C[O]", "anion": "COC(=O)COC(=O)C(O)C[O-]", "electron_affinity_kj_per_mol": 271.4}